## Bonds broken and formed (computed, gas phase, 298.15 K, bond dissociation enthalpies in kJ/mol, ±1.8 kJ/mol)

CC=CCN + chlorine (ClCl) → NCl + CC=CCCl
Broken: N-C in CC=CCN 296, Cl-Cl in chlorine (ClCl) 242
Formed: N-Cl in NCl 256, C-Cl in CC=CCCl 292
ΔH = 538 - 548 = -10 kJ/mol